Computed bond dissociation enthalpy by substituent (isolated molecules, 298.15 K, from a machine-learned potential, ±0.6 kcal/mol)

{"substituent": "vinyl", "molecule": "C=CCCCCC", "product": "[CH2]C=C + [CH2]CCC", "bond_dissociation_enthalpy_kcal_per_mol": 74.4}
{"substituent": "dimethylamino", "molecule": "CCCCCN(C)C", "product": "[CH2]CCC + [CH2]N(C)C", "bond_dissociation_enthalpy_kcal_per_mol": 80.6}
{"substituent": "cyano", "molecule": "CCCCCC#N", "product": "[CH2]CCC + [CH2]C#N", "bond_dissociation_enthalpy_kcal_per_mol": 83.5}
{"substituent": "acetyl", "molecule": "CCCCCC(C)=O", "product": "[CH2]CCC + [CH2]C(C)=O", "bond_dissociation_enthalpy_kcal_per_mol": 83.9}
{"substituent": "cyclopropyl", "molecule": "CCCCCC1CC1", "product": "[CH2]CCC + [CH2]C1CC1", "bond_dissociation_enthalpy_kcal_per_mol": 86.1}
{"substituent": "carbamoyl", "molecule": "CCCCCC(N)=O", "product": "[CH2]CCC + [CH2]C(N)=O", "bond_dissociation_enthalpy_kcal_per_mol": 86.2}
{"substituent": "methyl", "molecule": "CCCCCC (hexane)", "product": "[CH2]C + [CH2]CCC", "bond_dissociation_enthalpy_kcal_per_mol": 88.3}
{"substituent": "isopropyl", "molecule": "CCCCCC(C)C", "product": "[CH2]CCC + [CH2]C(C)C", "bond_dissociation_enthalpy_kcal_per_mol": 88.5}
{"substituent": "ethyl", "molecule": "CCCCCCC", "product": "[CH2]CC + [CH2]CCC", "bond_dissociation_enthalpy_kcal_per_mol": 88.7}
{"substituent": "phosphono", "molecule": "CCCCCP(=O)(O)O", "product": "[CH2]CCC + [CH2]P(=O)(O)O", "bond_dissociation_enthalpy_kcal_per_mol": 89.5}
{"substituent": "fluoro", "molecule": "CCCCCF", "product": "[CH2]CCC + [CH2]F", "bond_dissociation_enthalpy_kcal_per_mol": 91.9}
{"substituent": "methylsulfonyl", "molecule": "CCCCCS(C)(=O)=O", "product": "[CH2]CCC + [CH2]S(C)(=O)=O", "bond_dissociation_enthalpy_kcal_per_mol": 92.7}

{"substituent": "vinyl", "molecule": "C=CC(O)(C#N)CBr", "product": "C=C[C](O)C#N + [CH2]Br", "bond_dissociation_enthalpy_kcal_per_mol": 65.6}
{"substituent": "4-cyanophenyl", "molecule": "N#Cc1ccc(C(O)(C#N)CBr)cc1", "product": "N#C[C](O)c1ccc(C#N)cc1 + [CH2]Br", "bond_dissociation_enthalpy_kcal_per_mol": 66.7}
{"substituent": "4-chlorophenyl", "molecule": "N#CC(O)(CBr)c1ccc(Cl)cc1", "product": "N#C[C](O)c1ccc(Cl)cc1 + [CH2]Br", "bond_dissociation_enthalpy_kcal_per_mol": 67.4}
{"substituent": "fluoromethyl", "molecule": "N#CC(O)(CF)CBr", "product": "N#C[C](O)CF + [CH2]Br", "bond_dissociation_enthalpy_kcal_per_mol": 76.9}
{"substituent": "H", "molecule": "N#CC(O)CBr", "product": "N#C[CH]O + [CH2]Br", "bond_dissociation_enthalpy_kcal_per_mol": 76.9}
{"substituent": "cyanomethyl", "molecule": "N#CCC(O)(C#N)CBr", "product": "N#CC[C](O)C#N + [CH2]Br", "bond_dissociation_enthalpy_kcal_per_mol": 77.9}

{"substituent": "dimethylamino", "molecule": "CN(C)c1cccc(C(C)(C)C)c1", "product": "CN(C)c1c[c]cc(C(C)(C)C)c1 + [H]", "bond_dissociation_enthalpy_kcal_per_mol": 111.9}
{"substituent": "cyclopropyl", "molecule": "CC(C)(C)c1cccc(C2CC2)c1", "product": "CC(C)(C)c1c[c]cc(C2CC2)c1 + [H]", "bond_dissociation_enthalpy_kcal_per_mol": 112.2}
{"substituent": "aminomethyl", "molecule": "CC(C)(C)c1cccc(CN)c1", "product": "CC(C)(C)c1c[c]cc(CN)c1 + [H]", "bond_dissociation_enthalpy_kcal_per_mol": 112.2}
{"substituent": "mercapto", "molecule": "CC(C)(C)c1cccc(S)c1", "product": "CC(C)(C)c1c[c]cc(S)c1 + [H]", "bond_dissociation_enthalpy_kcal_per_mol": 112.2}
{"substituent": "phenyl", "molecule": "CC(C)(C)c1cccc(-c2ccccc2)c1", "product": "CC(C)(C)c1c[c]cc(-c2ccccc2)c1 + [H]", "bond_dissociation_enthalpy_kcal_per_mol": 112.3}
{"substituent": "hydroxymethyl", "molecule": "CC(C)(C)c1cccc(CO)c1", "product": "CC(C)(C)c1c[c]cc(CO)c1 + [H]", "bond_dissociation_enthalpy_kcal_per_mol": 112.4}
{"substituent": "acetamido", "molecule": "CC(=O)Nc1cccc(C(C)(C)C)c1", "product": "CC(=O)Nc1c[c]cc(C(C)(C)C)c1 + [H]", "bond_dissociation_enthalpy_kcal_per_mol": 112.5}
{"substituent": "acetyl", "molecule": "CC(=O)c1cccc(C(C)(C)C)c1", "product": "CC(=O)c1c[c]cc(C(C)(C)C)c1 + [H]", "bond_dissociation_enthalpy_kcal_per_mol": 112.6}
{"substituent": "carboxy", "molecule": "CC(C)(C)c1cccc(C(=O)O)c1", "product": "CC(C)(C)c1c[c]cc(C(=O)O)c1 + [H]", "bond_dissociation_enthalpy_kcal_per_mol": 112.7}
{"substituent": "formyl", "molecule": "CC(C)(C)c1cccc(C=O)c1", "product": "CC(C)(C)c1c[c]cc(C=O)c1 + [H]", "bond_dissociation_enthalpy_kcal_per_mol": 112.7}
{"substituent": "cyano", "molecule": "CC(C)(C)c1cccc(C#N)c1", "product": "CC(C)(C)c1c[c]cc(C#N)c1 + [H]", "bond_dissociation_enthalpy_kcal_per_mol": 113.1}
{"substituent": "nitro", "molecule": "CC(C)(C)c1cccc([N+](=O)[O-])c1", "product": "CC(C)(C)c1c[c]cc([N+](=O)[O-])c1 + [H]", "bond_dissociation_enthalpy_kcal_per_mol": 113.2}